## Isomers, calculated (isolated molecules, 298.15 K)

### C6H10OS (±0.008 eV)

| isomer | enthalpy above the lowest of these (eV) |
| --- | --- |
| C[S@@](=O)/C=C\C1CC1 | 0.109 |
| C[S@@](=O)/C=C/C1CC1 | 0.000 |

### C12H14O2 (±0.03 eV)

| isomer | enthalpy above the lowest of these (eV) |
| --- | --- |
| CCCC(=C=O)c1ccc(OC)cc1 | 1.482 |
| CC(=O)CCC(=O)c1ccc(C)cc1 | 0.000 |
| CCC(=C=O)Cc1ccc(OC)cc1 | 1.562 |

### C9H10O2 (±0.02 eV)

| isomer | enthalpy above the lowest of these (eV) |
| --- | --- |
| O/C=C(\O)Cc1ccccc1 | 0.000 |
| OO/C=C/Cc1ccccc1 | 2.777 |
| C=CCOc1cccc(O)c1 | 0.514 |
| C=C(C)[C@@H]1O[C@H]1c1ccco1 | 1.775 |
| C#CC[C@@H]1CC[C@H](C=O)C1=O | 1.434 |
| O/C(=C\c1ccco1)C1CC1 | 1.236 |

### C8H11F3O (±0.01 eV)

| isomer | enthalpy above the lowest of these (eV) |
| --- | --- |
| FC(F)(F)[C@@H]1C[C@H](C2CC2)CO1 | 0.000 |
| FC(F)(F)[C@@H]1C[C@@H](C2CC2)CO1 | 0.002 |

### C9H9ClN2O (±0.02 eV)

| isomer | enthalpy above the lowest of these (eV) |
| --- | --- |
| CC(C)c1nc2ccnc(Cl)c2o1 | 0.109 |
| C=CNC(=O)Nc1ccc(Cl)cc1 | 0.000 |
| CN(C)C#C[C@@H]1Cc2c(Cl)noc21 | 5.989 |
| N#Cc1ccc([C@@](N)(O)CCl)cc1 | 0.063 |
| N[C@@H]1NC(=O)[C@H]1c1ccc(Cl)cc1 | 0.276 |
| O=C(CCCl)/N=C/c1ccncc1 | 0.596 |
| N[C@@H]1C(=O)N[C@H]1c1ccc(Cl)cc1 | 0.433 |
| Nc1ccc([C@@H]2NC(=O)[C@H]2Cl)cc1 | 0.319 |
| Nc1ccc([C@@H]2C(=O)N[C@H]2Cl)cc1 | 0.200 |
| N#C[C@@](O)(CN)c1ccc(Cl)cc1 | 0.480 |
| COc1c(Cl)cc2n[nH]cc2c1C | 1.130 |
| N#C[C@@](O)(CCl)Cc1ccncc1 | 0.663 |

### C9H12O2 (±0.009 eV)

| isomer | enthalpy above the lowest of these (eV) |
| --- | --- |
| C=C(C#CC)CO/C=C/OC | 0.006 |
| C=C(C#CC)CO/C=C\OC | 0.000 |

### C11H19N3O2 (±0.011 eV)

| isomer | enthalpy above the lowest of these (eV) |
| --- | --- |
| N#C[C@@H]1CCC[C@@H]1O[C@@H]1OCNC[C@H]1CN | 0.234 |
| N#C[C@@H]1CCC[C@@H]1O[C@@H]1OCNC[C@@H]1CN | 0.000 |
| N#C[C@@H]1CCC[C@H]1O[C@@H]1OCNC[C@H]1CN | 0.147 |
| N#C[C@@H]1CCC[C@@H]1O[C@H]1OCNC[C@H]1CN | 0.017 |

### C5H7NO4 (±0.009 eV)

| isomer | enthalpy above the lowest of these (eV) |
| --- | --- |
| CO[C@@H]1NC(=O)[C@@H]1C(=O)O | 0.076 |
| CO[C@@H]1NC(=O)[C@H]1C(=O)O | 0.000 |